**Conformers (calculated, isolated molecules, atoms numbered as in the SMILES, hydrogens last, from a machine-learned potential, ±0.004 eV)**

CC(=O)C[C@@H]1C[C@H]1/C=C/OC(F)(F)F:

conformer	shape	energy above the lowest (eV)
1	C1-C2-C4-C5 -178°; C2-C4-C5-C6 158°; C6-C7-C8-C9 109°; C8-C9-O10-C11 -170°; C9-O10-C11-F12 -59°	0.000
2	C1-C2-C4-C5 178°; C2-C4-C5-C6 152°; C6-C7-C8-C9 -27°; C8-C9-O10-C11 163°; C9-O10-C11-F12 -180°	0.036
3	C1-C2-C4-C5 -176°; C2-C4-C5-C6 157°; C6-C7-C8-C9 110°; C8-C9-O10-C11 -1°; C9-O10-C11-F12 -180°	0.048
4	C1-C2-C4-C5 171°; C2-C4-C5-C6 -87°; C6-C7-C8-C9 -24°; C8-C9-O10-C11 160°; C9-O10-C11-F12 180°	0.060
5	C1-C2-C4-C5 73°; C2-C4-C5-C6 144°; C6-C7-C8-C9 99°; C8-C9-O10-C11 179°; C9-O10-C11-F12 60°	0.082

CC(=O)C[C@@H]1C[C@@H]1/C=C/Oc1ccccc1:

conformer	shape	energy above the lowest (eV)
1	C1-C2-C4-C5 -163°; C2-C4-C5-C6 144°; C6-C7-C8-C9 -173°; C8-C9-O10-C11 -145°; C9-O10-C11-C12 20°	0.000
2	C1-C2-C4-C5 -179°; C2-C4-C5-C6 150°; C6-C7-C8-C9 23°; C8-C9-O10-C11 -144°; C9-O10-C11-C12 24°	0.041
3	C1-C2-C4-C5 -178°; C2-C4-C5-C6 150°; C6-C7-C8-C9 27°; C8-C9-O10-C11 148°; C9-O10-C11-C12 -23°	0.042
4	C1-C2-C4-C5 127°; C2-C4-C5-C6 23°; C6-C7-C8-C9 25°; C8-C9-O10-C11 156°; C9-O10-C11-C12 -28°	0.051
5	C1-C2-C4-C5 -162°; C2-C4-C5-C6 152°; C6-C7-C8-C9 -143°; C8-C9-O10-C11 155°; C9-O10-C11-C12 156°	0.070

CC(=O)C[C@@H]1C[C@@H]1/C=C\Oc1ccccc1:

conformer	shape	energy above the lowest (eV)
1	C1-C2-C4-C5 37°; C2-C4-C5-C6 140°; C6-C7-C8-C9 -174°; C8-C9-O10-C11 149°; C9-O10-C11-C12 151°	0.000
2	C1-C2-C4-C5 -177°; C2-C4-C5-C6 -179°; C6-C7-C8-C9 -129°; C8-C9-O10-C11 150°; C9-O10-C11-C12 165°	0.039

CC(=O)C[C@@H]1C[C@@H]1/C=C/[N+](=O)[O-]:

conformer	shape	energy above the lowest (eV)
1	C1-C2-C4-C5 -165°; C2-C4-C5-C6 149°; C6-C7-C8-C9 153°; C8-C9-N10-O11 -2°	0.000
2	C1-C2-C4-C5 -169°; C2-C4-C5-C6 151°; C6-C7-C8-C9 150°; C8-C9-N10-O11 -2°	0.000
3	C1-C2-C4-C5 176°; C2-C4-C5-C6 -94°; C6-C7-C8-C9 147°; C8-C9-N10-O11 0°	0.021
4	C1-C2-C4-C5 179°; C2-C4-C5-C6 148°; C6-C7-C8-C9 12°; C8-C9-N10-O11 0°	0.037